Computed proton affinities (isolated molecules, 298.15 K, ±0.03 eV):

CP(C)COc1onnc1C#N:

ion formed	atom	proton affinity (eV)
CP(C)COc1on[nH+]c1C#N	N	8.200
CP(C)COc1o[nH+]nc1C#N	N	8.078

CP(C)C[Si](C)(C)C(F)(OC#N)C(F)C(F)(F)c1nnns1:

ion formed	atom	proton affinity (eV)
C[PH+](C)C[Si](C)(C)C(F)(OC#N)C(F)C(F)(F)c1nnns1	P	10.066
CP(C)C[Si](C)(C)C(F)(OC#N)C(F)C(F)(F)c1[nH+]nns1	N	8.675
CP(C)C[Si](C)(C)C(F)(OC#[NH+])C(F)C(F)(F)c1nnns1	N	8.618
CP(C)C[Si](C)(C)C(F)(OC#N)C(F)C(F)(F)c1n[nH+]ns1	N	8.555
CP(C)C[Si](C)(C)C(F)(OC#N)C(F)C(F)(F)c1nn[nH+]s1	N	8.247

CP(C)Cc1cc(S)c(C(=O)OC(F)(F)F)cc1C=NO:

ion formed	atom	proton affinity (eV)
C[PH+](C)Cc1cc(S)c(C(=O)OC(F)(F)F)cc1C=NO	P	9.867
CP(C)Cc1cc(S)c(C(=O)OC(F)(F)F)cc1C=[NH+]O	N	9.169
CP(C)Cc1cc(S)c(C(=[OH+])OC(F)(F)F)cc1C=NO	O	8.638

CP(C)N(C(=O)C1CCCCCC1)c1ccccn1:

ion formed	atom	proton affinity (eV)
C[PH+](C)N(C(=O)C1CCCCCC1)c1ccccn1	P	10.279
CP(C)N(C(=O)C1CCCCCC1)c1cccc[nH+]1	N	10.063
CP(C)N(C(=[OH+])C1CCCCCC1)c1ccccn1	O	9.894